Calculated geometry (isolated molecules, Å, at the energy minimum):

28
C12H13ClOS
H -3.013 -0.987 -2.410
C -3.780 -0.507 -1.808
H 3.938 1.342 0.800
C -4.958 -0.116 -2.630
H -5.877 -0.018 -4.519
C 1.853 1.169 0.347
H 6.039 -0.555 2.982
C 0.649 0.504 0.564
H 1.881 1.993 -0.354
H -5.775 0.353 -2.096
C 3.027 0.800 1.001
Cl -4.286 -1.748 -0.596
C -5.014 -0.319 -3.944
C -0.538 0.923 -0.182
H -0.435 1.833 -0.762
C 3.000 -0.260 1.901
C 0.643 -0.552 1.489
H -0.277 -1.077 1.707
H 5.252 0.999 2.632
H -1.890 -0.646 0.322
H 1.794 -1.743 2.857
S -3.107 0.965 -1.018
O 4.077 -0.711 2.593
H 5.604 -0.141 1.309
C -1.715 0.281 -0.211
H -4.200 -0.794 -4.474
C 1.797 -0.931 2.144
C 5.308 -0.055 2.356
SMILES: C=C[C@H](Cl)S/C=C/c1ccc(OC)cc1

28
C12H13ClOS
C -2.927 2.594 3.459
C -0.237 -1.498 -0.768
H -4.157 0.727 0.223
C 3.349 -0.402 -2.680
H 0.487 -0.227 1.582
H -2.075 3.228 3.207
C -3.133 0.517 0.495
C 3.436 -1.162 -3.767
Cl 4.331 -2.470 -1.172
H 1.512 -2.278 -1.625
C -0.515 -0.005 1.243
H 4.458 -0.161 -0.873
H -2.773 -0.810 -1.132
S 2.288 -0.546 -0.153
H 2.990 0.618 -2.752
H -0.866 1.298 2.901
C -2.352 -0.340 -0.254
C -2.603 1.129 1.634
O -3.444 1.956 2.307
H -3.733 3.207 3.849
C -1.017 -0.607 0.090
C 1.092 -1.549 -0.944
H -0.815 -2.192 -1.367
C -1.292 0.859 2.013
C 3.681 -0.806 -1.278
H 3.158 -0.762 -4.731
H 3.785 -2.183 -3.721
H -2.626 1.865 4.213
SMILES: C=C[C@H](Cl)S/C=C\c1ccc(OC)cc1

23
C10H10ClNS
Cl 3.834 0.144 -1.561
H 1.646 -1.228 -0.336
H 1.487 -2.172 -4.024
C -0.996 1.352 1.642
C 0.941 -0.490 0.025
C -3.141 0.067 2.689
C -2.064 2.013 2.236
H -0.158 1.930 1.282
H -4.008 -0.423 3.114
N -3.133 1.402 2.752
H 0.574 -0.038 -3.342
H -2.057 3.093 2.305
H -2.193 -1.765 2.109
S 1.141 1.087 -0.693
C -2.123 -0.685 2.124
H 0.063 -1.889 1.258
C 2.051 -1.528 -3.366
C 2.203 0.646 -2.091
H 2.339 1.593 -2.610
H 3.021 -1.864 -3.033
C -1.015 -0.042 1.564
C 0.036 -0.851 0.950
C 1.552 -0.353 -2.995
SMILES: C=C[C@H](Cl)S/C=C\c1ccncc1

19
C7H9FOS
F 1.180 -1.049 2.389
C 1.037 0.378 -1.795
H 0.197 2.673 -0.286
H -1.067 -0.287 2.699
H -1.235 1.822 -0.856
H 0.224 0.292 0.156
H -0.745 3.343 -1.634
H 1.045 -2.951 1.774
C 0.461 1.682 -2.175
C -1.516 -1.006 2.029
H -1.220 -2.613 0.698
S 1.531 -1.713 -0.133
C 0.714 -1.959 1.463
C -0.387 2.429 -1.173
C 0.830 -0.189 -0.599
H 1.641 -0.099 -2.557
O 0.674 2.137 -3.283
C -0.773 -1.890 1.368
H -2.589 -0.998 1.916
SMILES: C=C[C@H](F)S/C=C/C(C)=O

20
C7H9FO2S
C -0.252 -2.336 -2.110
H 1.616 -0.341 -1.681
C 0.896 2.172 1.769
C -0.485 -0.848 -2.143
F -0.181 3.036 1.698
H -0.689 1.144 -0.296
C 0.327 0.882 -0.564
O -1.343 -3.008 -2.534
H -1.467 -0.635 -1.724
H -1.109 -3.945 -2.512
H -1.526 1.378 2.776
H -0.536 -0.572 -3.201
H 1.694 2.685 2.308
S 1.589 1.885 0.126
H -0.957 -0.278 3.383
O 0.763 -2.886 -1.779
C -0.730 0.657 2.894
C 0.591 -0.086 -1.442
H 1.298 0.187 2.575
C 0.501 0.910 2.459
SMILES: C=C[C@H](F)S/C=C/CC(=O)O